**Geometry of C=C[C@H]1CC[C@@H](c2ccc(Cl)cc2)C1, C13H15Cl (computed, isolated molecules, Å, at the energy minimum)**

Rotational constants (GHz): 1.964, 0.223, 0.220

29
C=C[C@H]1CC[C@@H](c2ccc(Cl)cc2)C1 C13H15Cl
C -0.42 -1.00 0.47
C 1.46 0.56 -0.25
C -0.77 0.36 -1.53
H 2.01 3.44 1.48
Cl 4.82 3.26 1.12
C 3.53 2.23 0.59
H -0.61 1.44 -1.57
C 2.22 2.55 0.91
C -2.83 -1.62 0.94
H -0.52 -0.29 1.30
H -3.41 -3.52 0.23
H 0.78 -1.14 -1.30
C 2.78 0.26 -0.56
C 0.34 -0.34 -0.69
H -2.99 -0.87 1.71
H 3.01 -0.63 -1.13
H -0.74 0.00 -2.56
C -1.81 -1.29 -0.10
C -2.10 0.00 -0.86
C -3.54 -2.75 0.98
H -4.27 -2.94 1.76
H -2.92 -0.10 -1.57
C 3.82 1.09 -0.14
H 0.17 1.97 0.74
H -1.74 -2.12 -0.81
C 1.19 1.71 0.49
H 0.08 -1.89 0.86
H 4.85 0.85 -0.38
H -2.39 0.77 -0.15